Enthalpies of isomers, calculated (gas phase, 298.15 K):

C11H18O2S (±0.03 eV)

{"isomer": "CC(=O)O[C@H]1CC[C@@H](C2CC2)C[C@H]1S", "enthalpy_above_the_lowest_of_these_ev": 0.023}
{"isomer": "CC(C)(C)C[C@H](O)[C@@H](O)c1cccs1", "enthalpy_above_the_lowest_of_these_ev": 0.000}

C4H6BClO4 (±0.009 eV)

{"isomer": "O=C(/C=C(/O)B(O)O)CCl", "enthalpy_above_the_lowest_of_these_ev": 0.087}
{"isomer": "O=C(/C=C(\\O)B(O)O)CCl", "enthalpy_above_the_lowest_of_these_ev": 0.000}

C5H8O4S2 (±0.02 eV)

{"isomer": "CS(=O)(=O)/C=C/C(=O)OCS", "enthalpy_above_the_lowest_of_these_ev": 0.171}
{"isomer": "CS(=O)(=O)COC(=O)/C=C\\S", "enthalpy_above_the_lowest_of_these_ev": 0.000}